Calculated geometry (isolated molecules, Å, at the energy minimum)

14
C4H6ClFO2
C 0.085 -0.700 -0.519
H 0.587 -1.457 0.077
F -2.045 -1.624 -0.129
O 0.989 2.243 1.440
C 1.017 0.934 1.129
H -1.667 -0.506 -1.761
Cl 1.191 -0.304 -1.867
O 1.885 0.189 1.497
H -0.989 0.311 1.016
C -1.175 -1.257 -1.144
H -0.952 -2.138 -1.740
H -0.505 1.366 -0.309
H 1.762 2.409 1.995
C -0.182 0.533 0.314

Structure: O=C(O)C[C@H](Cl)CF

22
C10H9FN2
H -1.083 2.954 2.019
H 1.595 3.077 -1.374
C 0.430 1.610 -0.369
H 1.726 -2.640 1.037
H -1.772 0.196 -1.004
C 0.967 -2.015 0.592
H -2.199 2.514 0.743
C 1.455 2.001 -1.401
H -2.165 -2.228 -0.704
N -0.659 -5.118 0.506
C -0.244 -2.579 0.188
C -0.473 -3.984 0.363
C -1.233 -1.782 -0.391
C -1.006 -0.425 -0.558
H 1.143 1.678 -2.395
C 1.189 -0.657 0.411
C 0.202 0.149 -0.158
H -1.243 1.249 1.540
N -0.200 2.561 0.196
C -1.229 2.278 1.180
H 2.130 -0.221 0.710
F 2.669 1.382 -1.130

Structure: C/N=C(/CF)c1ccc(C#N)cc1

37
C12H23NS
H -1.575 -3.283 2.757
H 0.863 -0.656 2.254
H -2.117 1.715 0.725
H -1.967 0.013 0.345
C -2.274 -1.286 2.703
H -0.266 1.105 -3.780
H -0.474 -2.141 3.506
C 0.072 0.910 -2.760
H -2.830 -1.410 3.632
H 1.994 1.894 -2.556
C -1.528 0.822 0.932
H 2.740 -0.281 0.179
C -0.065 1.088 0.556
H -0.544 2.921 -2.390
H 1.757 -1.721 1.193
H -0.992 -2.124 0.511
C 0.034 2.206 -0.485
H 0.158 -0.673 -0.658
N 2.031 0.198 -0.356
H 1.087 2.455 -0.603
C 0.704 -0.178 0.152
C 0.809 -1.192 1.305
C -0.313 -2.252 1.358
H -2.976 -1.457 1.885
C 2.248 -0.093 -1.769
H -1.649 1.730 -1.760
C -1.132 -2.289 2.647
H 1.959 0.603 -3.738
H 0.436 1.471 1.451
H 1.895 -1.104 -2.031
C 1.606 0.891 -2.745
H -0.300 -0.088 -2.520
H 3.326 -0.078 -1.937
C -0.586 1.966 -1.861
S -1.821 0.464 2.693
H -0.449 3.088 -0.055
H 0.141 -3.234 1.219

Structure: C1CCN[C@H]2CCCCSC[C@@H]2CC1